Calculated effects of one substituent (isolated molecules, 298.15 K, ±0.02 eV):

Addition of methanol to the carbonyl group with CO:

| substituent | molecule | product | reaction enthalpy (eV) |
| --- | --- | --- | --- |
| 4-methylphenyl | Cc1ccc(CC(=O)c2cccs2)cc1 | COC(O)(Cc1ccc(C)cc1)c1cccs1 | -0.328 |
| carboxy | O=C(O)CC(=O)c1cccs1 | COC(O)(CC(=O)O)c1cccs1 | -0.422 |
| methylthio | CSCC(=O)c1cccs1 | COC(O)(CSC)c1cccs1 | -0.369 |
| cyanomethyl | N#CCCC(=O)c1cccs1 | COC(O)(CCC#N)c1cccs1 | -0.271 |
| 4-(trifluoromethyl)phenyl | O=C(Cc1ccc(C(F)(F)F)cc1)c1cccs1 | COC(O)(Cc1ccc(C(F)(F)F)cc1)c1cccs1 | -0.329 |
| H | 2-acetylthiophene (CC(=O)c1cccs1) | COC(C)(O)c1cccs1 | -0.234 |
| chloro | O=C(CCl)c1cccs1 | COC(O)(CCl)c1cccs1 | -0.417 |

Bond dissociation enthalpy:

| substituent | molecule | product | bond dissociation enthalpy (eV) |
| --- | --- | --- | --- |
| hydroxy | C#Cc1cccc2ccc(O)cc12 | C#Cc1cccc2ccc(O)[c]c12 + [H] | 4.976 |
| methylthio | C#Cc1cccc2ccc(SC)cc12 | C#Cc1cccc2ccc(SC)[c]c12 + [H] | 4.915 |
| hydroxymethyl | C#Cc1cccc2ccc(CO)cc12 | C#Cc1cccc2ccc(CO)[c]c12 + [H] | 4.935 |
| ethynyl | C#Cc1ccc2cccc(C#C)c2c1 | C#Cc1[c]c2c(C#C)cccc2cc1 + [H] | 4.990 |
| formyl | C#Cc1cccc2ccc(C=O)cc12 | C#Cc1cccc2ccc(C=O)[c]c12 + [H] | 4.964 |
| carbamoyl | C#Cc1cccc2ccc(C(N)=O)cc12 | C#Cc1cccc2ccc(C(N)=O)[c]c12 + [H] | 4.844 |
| amino | C#Cc1cccc2ccc(N)cc12 | C#Cc1cccc2ccc(N)[c]c12 + [H] | 4.970 |
| nitro | C#Cc1cccc2ccc([N+](=O)[O-])cc12 | C#Cc1cccc2ccc([N+](=O)[O-])[c]c12 + [H] | 5.060 |
| trifluoromethyl | C#Cc1cccc2ccc(C(F)(F)F)cc12 | C#Cc1cccc2ccc(C(F)(F)F)[c]c12 + [H] | 5.001 |
| isopropyl | C#Cc1cccc2ccc(C(C)C)cc12 | C#Cc1cccc2ccc(C(C)C)[c]c12 + [H] | 4.920 |
| cyano | C#Cc1cccc2ccc(C#N)cc12 | C#Cc1cccc2ccc(C#N)[c]c12 + [H] | 5.010 |
| dimethylamino | C#Cc1cccc2ccc(N(C)C)cc12 | C#Cc1cccc2ccc(N(C)C)[c]c12 + [H] | 4.891 |

| substituent | molecule | product | bond dissociation enthalpy (eV) |
| --- | --- | --- | --- |
| methoxymethyl | COCC(C)(O)OC | COCC(C)([O])O + [CH3] | 3.571 |
| fluoro | COC(C)(O)F | [CH3] + CC([O])(O)F | 3.874 |
| trifluoromethyl | COC(C)(O)C(F)(F)F | [CH3] + CC([O])(O)C(F)(F)F | 3.728 |
| isopropyl | COC(C)(O)C(C)C | [CH3] + CC(C)C(C)([O])O | 3.579 |
| dihydroxyboryl | COC(C)(O)B(O)O | [CH3] + CC([O])(O)B(O)O | 3.314 |
| cyclobutyl | COC(C)(O)C1CCC1 | [CH3] + CC([O])(O)C1CCC1 | 3.576 |
| aminomethyl | COC(C)(O)CN | [CH3] + CC([O])(O)CN | 3.697 |
| 4-aminophenyl | COC(C)(O)c1ccc(N)cc1 | [CH3] + CC([O])(O)c1ccc(N)cc1 | 3.625 |
| 4-(trifluoromethyl)phenyl | COC(C)(O)c1ccc(C(F)(F)F)cc1 | [CH3] + CC([O])(O)c1ccc(C(F)(F)F)cc1 | 3.688 |
| phenoxy | COC(C)(O)Oc1ccccc1 | [CH3] + CC([O])(O)Oc1ccccc1 | 3.833 |
| allyl | C=CCC(C)(O)OC | C=CCC(C)([O])O + [CH3] | 3.648 |
| H | COC(C)O | [CH3] + CC([O])O | 3.634 |